Proton affinities, calculated (gas phase, 298.15 K, ±0.02 eV):

COc1cccc(O)n1

ion formed: atom | proton affinity (eV)
COc1cccc(O)[nH+]1: N | 9.530
C[OH+]c1cccc(O)n1: O | 8.031
COc1cccc([OH2+])n1: O | 7.724

OCCCOCCCO

OCCCOCCC[OH2+]: O | 9.454
OCCC[OH+]CCCO: O | 9.416

NNc1nccnn1

NNc1nccn[nH+]1: N | 9.751
NNc1ncc[nH+]n1: N | 9.331
NNc1nncc[nH+]1: N | 9.269
[NH3+]Nc1nccnn1: N | 8.978
N[NH2+]c1nccnn1: N | 8.596

CC(C)(C)CNCC#N

CC(C)(C)C[NH2+]CC#N: N | 9.219
CC(C)(C)CNCC#[NH+]: N | 8.265

COCN(CF)C(=O)O

COCN(CF)C(O)=[OH+]: O | 8.786

OB(O)c1ccon1

OB(O)c1cco[nH+]1: N | 9.015
OB([OH2+])c1ccon1: O | 7.837